## Computed geometry and vibrations of C[C@](c1cnc[nH]1)([C@@H]1CCC[C@@H](C(F)(F)F)C1)[Si](C)(C)C, C15H25F3N2Si (gas phase, Å, at the energy minimum)

Vibrational wavenumbers, cm⁻¹: 32, 51, 54, 62, 64, 80, 96, 122, 133, 144, 160, 169, 194, 203, 216, 216, 231, 241, 251, 269, 279, 287, 301, 302, 312, 342, 354, 418, 438, 479, 492, 521, 538, 557, 592, 622, 661, 675, 683, 692, 695, 698, 738, 764, 768, 782, 792, 811, 819, 842, 860, 864, 872, 876, 885, 911, 926, 937, 956, 997, 1008, 1068, 1080, 1089, 1099, 1114, 1124, 1137, 1142, 1156, 1168, 1178, 1201, 1236, 1248, 1262, 1279, 1291, 1292, 1300, 1306, 1318, 1326, 1344, 1363, 1371, 1384, 1388, 1393, 1411, 1412, 1438, 1440, 1455, 1457, 1462, 1469, 1473, 1476, 1490, 1491, 1500, 1504, 1506, 1512, 1521, 1602, 3018, 3026, 3026, 3030, 3030, 3032, 3036, 3046, 3048, 3060, 3082, 3090, 3096, 3099, 3100, 3104, 3107, 3108, 3116, 3117, 3119, 3127, 3257, 3262, 3663
Zero-point energy: 1013.3 kJ/mol
Entropy at 298.15 K (vibrations below 60 cm^-1 counted as 60): 659.9 J/(mol K)
Rotational constants (GHz): 0.430, 0.207, 0.178

46
C[C@](c1cnc[nH]1)([C@@H]1CCC[C@@H](C(F)(F)F)C1)[Si](C)(C)C
C 1.377 1.385 -1.282
C 0.327 0.952 -0.248
C 0.445 1.857 0.942
C 1.170 2.997 1.178
N 0.899 3.513 2.429
C 0.020 2.696 2.949
N -0.293 1.681 2.095
C 0.532 -0.516 0.222
C 1.904 -0.745 0.861
C 2.022 -2.155 1.427
C 1.797 -3.202 0.340
C 0.491 -3.000 -0.435
C -0.714 -3.526 0.313
F -0.585 -4.830 0.590
F -0.947 -2.907 1.483
F -1.835 -3.394 -0.415
C 0.311 -1.546 -0.889
Si -1.413 1.280 -1.000
C -1.488 0.827 -2.817
C -2.728 0.334 -0.058
C -1.769 3.109 -0.870
H 1.380 0.723 -2.146
H 1.170 2.393 -1.645
H 2.379 1.396 -0.851
H 1.870 3.479 0.519
H -0.418 2.779 3.929
H -0.926 0.925 2.283
H -0.219 -0.711 0.994
H 2.682 -0.601 0.105
H 2.079 -0.005 1.643
H 1.301 -2.288 2.235
H 3.012 -2.301 1.861
H 1.836 -4.211 0.751
H 2.609 -3.125 -0.386
H 0.518 -3.631 -1.326
H -0.675 -1.434 -1.338
H 1.039 -1.370 -1.684
H -1.324 -0.230 -3.018
H -2.474 1.088 -3.206
H -0.753 1.395 -3.389
H -2.549 -0.742 -0.030
H -2.825 0.690 0.969
H -3.696 0.492 -0.538
H -1.001 3.701 -1.369
H -1.815 3.440 0.168
H -2.725 3.337 -1.345